Bonds broken and formed (calculated, gas phase, 298.15 K, bond dissociation enthalpies in kcal/mol, ±0.6 kcal/mol)

COC(=N)COc1ccccc1 + CCl (chloromethane) → COC(C)=N + ClCOc1ccccc1; broken C-C in COC(=N)COc1ccccc1 91.8, C-Cl in CCl (chloromethane) 83.6; formed C-C in COC(C)=N 95.3, C-Cl in ClCOc1ccccc1 82.5; ΔH 175.4 - 177.8 = -2.4 kcal/mol

COC(=N)CS + N (ammonia) → CN (methylamine) + N=C(O)CS; broken C-O in COC(=N)CS 79.1, N-H in N (ammonia) 107.2; formed C-N in CN (methylamine) 84.2, O-H in N=C(O)CS 101.3; ΔH 186.3 - 185.5 = 0.8 kcal/mol

COC(=N)Cc1ccc(C#N)cc1 + ClCl (chlorine) → COC(=N)CCl + N#Cc1ccc(Cl)cc1; broken C-C in COC(=N)Cc1ccc(C#N)cc1 97.6, Cl-Cl in ClCl (chlorine) 57.8; formed C-Cl in COC(=N)CCl 77.0, C-Cl in N#Cc1ccc(Cl)cc1 96.6; ΔH 155.4 - 173.6 = -18.2 kcal/mol